# Computed enthalpies of isomers (gas phase, 298.15 K)

## C12H14O2 (±0.01 eV)

isomer: ΔH relative to the lowest isomer listed (eV)
C=C[C@@H](O)/C=C/c1ccc(OC)cc1: 0.000
C=C[C@@H](O)/C=C\c1ccc(OC)cc1: 0.083

## C9H17FOSi (±0.02 eV)

C[Si](C)(C)[C@@H]1CC[C@@H](CF)C1=O: 0.000
C=C[C@@H](F)OC/C=C/[Si](C)(C)C: 1.571
C=C(CF)CO/C=C/[Si](C)(C)C: 1.665
C=C(CO/C=C/CF)[Si](C)(C)C: 1.772

## C6H8BrF3 (±0.009 eV)

FC(F)(F)[C@@H]1CCC[C@H]1Br: 0.000
FC(F)(F)[C@@H]1CCC[C@@H]1Br: 0.105